## Conformers, calculated (isolated molecules, atoms numbered as in the SMILES, hydrogens last, ±0.004 eV)

### NCOc1cc2cc(C=O)nnc2[nH]1

conformer: shape | energy above the lowest (eV)
1: H15-N1-C2-O3 -63°; N1-C2-O3-C4 74°; C2-O3-C4-C5 6°; C7-C8-C9-O10 0° | 0.000
2: H15-N1-C2-O3 -62°; N1-C2-O3-C4 -179°; C2-O3-C4-C5 0°; C7-C8-C9-O10 0° | 0.008
3: H15-N1-C2-O3 102°; N1-C2-O3-C4 72°; C2-O3-C4-C5 0°; C7-C8-C9-O10 0° | 0.134
4: H15-N1-C2-O3 78°; N1-C2-O3-C4 73°; C2-O3-C4-C5 145°; C7-C8-C9-O10 0°; hydrogen bond N14-H···N1 2.18 Å | 0.136
5: H15-N1-C2-O3 61°; N1-C2-O3-C4 179°; C2-O3-C4-C5 -179°; C7-C8-C9-O10 0° | 0.185

### O=C(O)C/C=C/c1cccc(CO)c1

1: O1-C2-O3-H15 0°; O1-C2-C4-C5 12°; C2-C4-C5-C6 129°; C5-C6-C7-C8 13°; C10-C11-C12-O13 132° | 0.000
2: O1-C2-O3-H15 1°; O1-C2-C4-C5 17°; C2-C4-C5-C6 131°; C5-C6-C7-C8 -167°; C10-C11-C12-O13 54° | 0.002
3: O1-C2-O3-H15 0°; O1-C2-C4-C5 9°; C2-C4-C5-C6 128°; C5-C6-C7-C8 174°; C10-C11-C12-O13 165° | 0.043
4: O1-C2-O3-H15 0°; O1-C2-C4-C5 14°; C2-C4-C5-C6 130°; C5-C6-C7-C8 -172°; C10-C11-C12-O13 159° | 0.043

### O=C(O)C/C=C\c1cccc(CO)c1

1: O1-C2-O3-H15 -1°; O1-C2-C4-C5 115°; C2-C4-C5-C6 -103°; C5-C6-C7-C8 -134°; C10-C11-C12-O13 115°; hydrogen bond O13-H···O1 2.21 Å | 0.000
2: O1-C2-O3-H15 -1°; O1-C2-C4-C5 -27°; C2-C4-C5-C6 105°; C5-C6-C7-C8 137°; C10-C11-C12-O13 52° | 0.078
3: O1-C2-O3-H15 -2°; O1-C2-C4-C5 -9°; C2-C4-C5-C6 102°; C5-C6-C7-C8 136°; C10-C11-C12-O13 -128° | 0.080
4: O1-C2-O3-H15 -1°; O1-C2-C4-C5 -38°; C2-C4-C5-C6 106°; C5-C6-C7-C8 133°; C10-C11-C12-O13 -20° | 0.118
5: O1-C2-O3-H15 -15°; O1-C2-C4-C5 53°; C2-C4-C5-C6 61°; C5-C6-C7-C8 103°; C10-C11-C12-O13 -103°; hydrogen bond O3-H···O13 1.96 Å | 0.143

### CC(=O)N[C@@H]1CCN(C(C)=O)C1

1: C1-C2-N4-C5 180°; C2-N4-C5-C6 -170°; C7-N8-C9-C10 179° | 0.000
2: C1-C2-N4-C5 -179°; C2-N4-C5-C6 -80°; C7-N8-C9-C10 1° | 0.004
3: C1-C2-N4-C5 178°; C2-N4-C5-C6 -78°; C7-N8-C9-C10 1° | 0.004
4: C1-C2-N4-C5 175°; C2-N4-C5-C6 -88°; C7-N8-C9-C10 -179° | 0.030
5: C1-C2-N4-C5 -176°; C2-N4-C5-C6 58°; C7-N8-C9-C10 -177° | 0.058

### COc1c[nH]c2cc(CO)ccc12

1: C1-O2-C3-C4 -1°; C7-C8-C9-O10 76°; C8-C9-O10-H22 49° | 0.000
2: C1-O2-C3-C4 -1°; C7-C8-C9-O10 -1°; C8-C9-O10-H22 179° | 0.026
3: C1-O2-C3-C4 1°; C7-C8-C9-O10 126°; C8-C9-O10-H22 172° | 0.057
4: C1-O2-C3-C4 109°; C7-C8-C9-O10 34°; C8-C9-O10-H22 57° | 0.077
5: C1-O2-C3-C4 108°; C7-C8-C9-O10 -65°; C8-C9-O10-H22 -51° | 0.086

### CP(C)C/N=C\CN

1: C1-P2-C4-N5 53°; P2-C4-N5-C6 -106°; N5-C6-C7-N8 156°; C6-C7-N8-H20 59° | 0.000
2: C1-P2-C4-N5 167°; P2-C4-N5-C6 78°; N5-C6-C7-N8 -113°; C6-C7-N8-H20 -169° | 0.004
3: C1-P2-C4-N5 170°; P2-C4-N5-C6 89°; N5-C6-C7-N8 -174°; C6-C7-N8-H20 61° | 0.009
4: C1-P2-C4-N5 69°; P2-C4-N5-C6 87°; N5-C6-C7-N8 175°; C6-C7-N8-H20 171° | 0.014
5: C1-P2-C4-N5 68°; P2-C4-N5-C6 90°; N5-C6-C7-N8 73°; C6-C7-N8-H20 58° | 0.063